# Bond lengths and angles, computed (gas phase, atoms numbered as in the SMILES, hydrogens last)

## CC(C)(C)[C@H](C#N)c1csc(/N=N\C(F)(F)c2n[nH]nc2Cl)n1

bond: length (Å)
C1-C2: 1.526
C2-C3: 1.528
C2-C4: 1.527
C2-C5: 1.562
C5-C6: 1.468
C6#N7: 1.156
C5-C8: 1.505
C8:C9: 1.362
C9:S10: 1.715
S10:C11: 1.722
C11-N12: 1.433
N12=N13: 1.237
N13-C14: 1.492
C14-F15: 1.344
C14-F16: 1.344
C14-C17: 1.487
C17:N18: 1.330
N18:N19: 1.313
N19:N20: 1.323
N20:C21: 1.328
C21-Cl22: 1.696
C11:N23: 1.296
N23:C8: 1.378
C21:C17: 1.399

angle: value (degrees)
C1-C2-C3: 109.5
C1-C2-C4: 110.0
C1-C2-C5: 108.4
C3-C2-C4: 109.5
C3-C2-C5: 107.7
C4-C2-C5: 111.8
C2-C5-C6: 110.4
C2-C5-C8: 114.9
C6-C5-C8: 111.0
C5-C6-N7: 178.1
C5-C8-C9: 124.2
C5-C8-N23: 120.7
C9-C8-N23: 115.1
C8-C9-S10: 110.6

## C[C@H](c1c(NN)nnnc1S(N)(=O)=O)[C@H]1CC[C@H](Cl)S1

bond: length (Å)
C1-C2: 1.530
C2-C3: 1.518
C3:C4: 1.417
C4-N5: 1.357
N5-N6: 1.408
C4:N7: 1.347
N7:N8: 1.313
N8:N9: 1.312
N9:C10: 1.342
C10-S11: 1.798
S11-N12: 1.617
S11=O13: 1.427
S11=O14: 1.425
C2-C15: 1.544
C15-C16: 1.536
C16-C17: 1.523
C17-C18: 1.518
C18-Cl19: 1.800
C18-S20: 1.801
C10:C3: 1.380
S20-C15: 1.837

angle: value (degrees)
C1-C2-C3: 113.4
C1-C2-C15: 115.4
C3-C2-C15: 112.6
C2-C3-C4: 126.2
C2-C3-C10: 122.1
C4-C3-C10: 111.6
C3-C4-N5: 122.7
C3-C4-N7: 121.8
N5-C4-N7: 115.5
C4-N5-N6: 121.4
C4-N7-N8: 121.1
N7-N8-N9: 121.1
N8-N9-C10: 118.8
N9-C10-S11: 112.9

## Cc1cccc(O)c1P(C)C

bond: length (Å)
C1-C2: 1.505
C2:C3: 1.391
C3:C4: 1.392
C4:C5: 1.380
C5:C6: 1.394
C6-O7: 1.357
C6:C8: 1.410
C8-P9: 1.829
P9-C10: 1.834
P9-C11: 1.833
C8:C2: 1.413

angle: value (degrees)
C1-C2-C3: 117.6
C1-C2-C8: 122.7
C3-C2-C8: 119.7
C2-C3-C4: 121.1
C3-C4-C5: 120.2
C4-C5-C6: 119.4
C5-C6-O7: 115.7
C5-C6-C8: 121.6
O7-C6-C8: 122.7
C6-C8-P9: 113.6
C6-C8-C2: 118.1
P9-C8-C2: 128.3
C8-P9-C10: 103.8
C8-P9-C11: 106.5